# Bond dissociation enthalpies, computed (gas phase, 298.15 K, from a machine-learned potential, ±2 kJ/mol)

## C=CN1CCN(N)CC1

| bond | radicals formed | bond dissociation enthalpy (kJ/mol) |
| --- | --- | --- |
| C-N | [CH]=C (vinyl radical) + NN1CC[N]CC1 | 407.1 |
| N-N | C=CN1CC[N]CC1 + [NH2] (amino radical) | 270.5 |
| C-H | [CH]=CN1CCN(N)CC1 + [H] (hydrogen atom) | 470.1 |
| C-H | C=[C]N1CCN(N)CC1 + [H] (hydrogen atom) | 448.9 |
| C-H | C=CN1[CH]CN(N)CC1 + [H] (hydrogen atom) | 384.7 |
| C-H | C=CN1C[CH]N(N)CC1 + [H] (hydrogen atom) | 393.9 |
| N-H | C=CN1CCN([NH])CC1 + [H] (hydrogen atom) | 343.5 |

## O=C(Oc1cncnc1C=Nc1ccccc1)C1CCCCC1

| bond | radicals formed | bond dissociation enthalpy (kJ/mol) |
| --- | --- | --- |
| C-O | O=[C]C1CCCCC1 + [O]c1cncnc1C=Nc1ccccc1 | 341.7 |
| C-O | [O]C(=O)C1CCCCC1 + [c]1cncnc1C=Nc1ccccc1 | 424.1 |
| C-C | O=C(Oc1[c]ncnc1)C1CCCCC1 + [CH]=Nc1ccccc1 | 428.0 |
| C-N | [N]=Cc1ncncc1OC(=O)C1CCCCC1 + [c]1ccccc1 (phenyl radical) | 388.8 |
| C-C | O=[C]Oc1cncnc1C=Nc1ccccc1 + [CH]1CCCCC1 | 396.8 |
| C-H | O=C(Oc1[c]ncnc1C=Nc1ccccc1)C1CCCCC1 + [H] (hydrogen atom) | 451.9 |
| C-H | O=C(Oc1cn[c]nc1C=Nc1ccccc1)C1CCCCC1 + [H] (hydrogen atom) | 459.7 |
| C-H | O=C(Oc1cncnc1[C]=Nc1ccccc1)C1CCCCC1 + [H] (hydrogen atom) | 408.4 |
| C-H | O=C(Oc1cncnc1C=Nc1[c]cccc1)C1CCCCC1 + [H] (hydrogen atom) | 474.2 |
| C-H | O=C(Oc1cncnc1C=Nc1c[c]ccc1)C1CCCCC1 + [H] (hydrogen atom) | 471.8 |
| C-H | O=C(Oc1cncnc1C=Nc1cc[c]cc1)C1CCCCC1 + [H] (hydrogen atom) | 474.0 |
| C-H | O=C(Oc1cncnc1C=Nc1ccccc1)[C]1CCCCC1 + [H] (hydrogen atom) | 372.5 |
| C-H | O=C(Oc1cncnc1C=Nc1ccccc1)C1[CH]CCCC1 + [H] (hydrogen atom) | 416.7 |
| C-H | O=C(Oc1cncnc1C=Nc1ccccc1)C1C[CH]CCC1 + [H] (hydrogen atom) | 415.1 |
| C-H | O=C(Oc1cncnc1C=Nc1ccccc1)C1CC[CH]CC1 + [H] (hydrogen atom) | 414.4 |

## CS(=O)(=O)CC(O)O

| bond | radicals formed | bond dissociation enthalpy (kJ/mol) |
| --- | --- | --- |
| C-S | [CH3] (methyl radical) + O=[S](=O)CC(O)O | 306.7 |
| C-S | C[S](=O)=O + [CH2]C(O)O | 314.8 |
| C-C | [CH2]S(C)(=O)=O + O[CH]O | 403.0 |
| C-O | CS(=O)(=O)C[CH]O + [OH] (hydroxyl radical) | 408.4 |
| C-H | [CH2]S(=O)(=O)CC(O)O + [H] (hydrogen atom) | 437.6 |
| C-H | CS(=O)(=O)[CH]C(O)O + [H] (hydrogen atom) | 433.2 |
| C-H | CS(=O)(=O)C[C](O)O + [H] (hydrogen atom) | 394.8 |
| O-H | CS(=O)(=O)CC([O])O + [H] (hydrogen atom) | 456.8 |

## C#C[SiH2]Cc1ccc(F)cc1

| bond | radicals formed | bond dissociation enthalpy (kJ/mol) |
| --- | --- | --- |
| C-Si | [C]#C + Fc1ccc(C[SiH2])cc1 | 540.2 |
| C-Si | C#C[SiH2] + [CH2]c1ccc(F)cc1 | 317.6 |
| C-C | C#C[SiH2][CH2] + Fc1cc[c]cc1 | 428.7 |
| C-F | C#C[SiH2]Cc1cc[c]cc1 + [F] (fluorine atom) | 529.8 |
| C-H | [C]#C[SiH2]Cc1ccc(F)cc1 + [H] (hydrogen atom) | 550.4 |
| Si-H | C#C[SiH]Cc1ccc(F)cc1 + [H] (hydrogen atom) | 383.4 |
| C-H | C#C[SiH2][CH]c1ccc(F)cc1 + [H] (hydrogen atom) | 370.5 |
| C-H | C#C[SiH2]Cc1[c]cc(F)cc1 + [H] (hydrogen atom) | 472.2 |
| C-H | C#C[SiH2]Cc1c[c]c(F)cc1 + [H] (hydrogen atom) | 481.2 |

## O=Cc1cccc(NC(=O)CC(F)(F)F)c1

| bond | radicals formed | bond dissociation enthalpy (kJ/mol) |
| --- | --- | --- |
| C-C | [CH]=O (formyl radical) + O=C(CC(F)(F)F)Nc1c[c]ccc1 | 415.1 |
| C-N | O=Cc1c[c]ccc1 + [NH]C(=O)CC(F)(F)F | 467.5 |
| C-N | [NH]c1cccc(C=O)c1 + O=[C]CC(F)(F)F | 357.2 |
| C-C | O=[C]Nc1cccc(C=O)c1 + [CH2]C(F)(F)F | 366.5 |
| C-C | [CH2]C(=O)Nc1cccc(C=O)c1 + F[C](F)F | 394.8 |
| C-F | O=Cc1cccc(NC(=O)C[C](F)F)c1 + [F] (fluorine atom) | 528.6 |
| C-H | O=[C]c1cccc(NC(=O)CC(F)(F)F)c1 + [H] (hydrogen atom) | 382.5 |
| C-H | O=Cc1[c]ccc(NC(=O)CC(F)(F)F)c1 + [H] (hydrogen atom) | 478.0 |
| C-H | O=Cc1c[c]cc(NC(=O)CC(F)(F)F)c1 + [H] (hydrogen atom) | 473.4 |
| C-H | O=Cc1cc[c]c(NC(=O)CC(F)(F)F)c1 + [H] (hydrogen atom) | 474.5 |
| N-H | O=Cc1cccc([N]C(=O)CC(F)(F)F)c1 + [H] (hydrogen atom) | 420.3 |
| C-H | O=Cc1cccc(NC(=O)[CH]C(F)(F)F)c1 + [H] (hydrogen atom) | 418.0 |
| C-H | O=Cc1[c]c(NC(=O)CC(F)(F)F)ccc1 + [H] (hydrogen atom) | 479.7 |

## CCCOC(=O)CC(F)F

| bond | radicals formed | bond dissociation enthalpy (kJ/mol) |
| --- | --- | --- |
| C-C | [CH3] (methyl radical) + [CH2]COC(=O)CC(F)F | 380.4 |
| C-C | [CH2]C (ethyl radical) + [CH2]OC(=O)CC(F)F | 376.2 |
| C-O | [CH2]CC + [O]C(=O)CC(F)F | 385.7 |
| C-O | CCC[O] + O=[C]CC(F)F | 425.4 |
| C-C | CCCO[C]=O + [CH2]C(F)F | 393.7 |
| C-C | [CH2]C(=O)OCCC + F[CH]F | 380.7 |
| C-F | CCCOC(=O)C[CH]F + [F] (fluorine atom) | 507.2 |
| C-H | [CH2]CCOC(=O)CC(F)F + [H] (hydrogen atom) | 426.2 |
| C-H | C[CH]COC(=O)CC(F)F + [H] (hydrogen atom) | 415.9 |
| C-H | CC[CH]OC(=O)CC(F)F + [H] (hydrogen atom) | 412.4 |
| C-H | CCCOC(=O)[CH]C(F)F + [H] (hydrogen atom) | 411.3 |
| C-H | CCCOC(=O)C[C](F)F + [H] (hydrogen atom) | 431.1 |

## Sc1cccc(-c2ccccc2)c1

| bond | radicals formed | bond dissociation enthalpy (kJ/mol) |
| --- | --- | --- |
| C-S | [SH] (sulfanyl radical) + [c]1cccc(-c2ccccc2)c1 | 366.8 |
| C-C | Sc1c[c]ccc1 + [c]1ccccc1 (phenyl radical) | 493.3 |
| S-H | [S]c1cccc(-c2ccccc2)c1 + [H] (hydrogen atom) | 336.6 |
| C-H | Sc1[c]ccc(-c2ccccc2)c1 + [H] (hydrogen atom) | 473.4 |
| C-H | Sc1c[c]cc(-c2ccccc2)c1 + [H] (hydrogen atom) | 470.9 |
| C-H | Sc1cc[c]c(-c2ccccc2)c1 + [H] (hydrogen atom) | 473.9 |
| C-H | Sc1cccc(-c2[c]cccc2)c1 + [H] (hydrogen atom) | 470.5 |
| C-H | Sc1cccc(-c2c[c]ccc2)c1 + [H] (hydrogen atom) | 471.2 |
| C-H | Sc1cccc(-c2cc[c]cc2)c1 + [H] (hydrogen atom) | 472.8 |
| C-H | Sc1[c]c(-c2ccccc2)ccc1 + [H] (hydrogen atom) | 471.4 |

## CP(C)C(=O)Cc1cccs1

| bond | radicals formed | bond dissociation enthalpy (kJ/mol) |
| --- | --- | --- |
| C-P | [CH3] (methyl radical) + C[P]C(=O)Cc1cccs1 | 305.5 |
| C-P | C[P]C + O=[C]Cc1cccs1 | 272.0 |
| C-C | CP(C)[C]=O + [CH2]c1cccs1 | 258.5 |
| C-C | [CH2]C(=O)P(C)C + [c]1cccs1 | 425.2 |
| C-H | [CH2]P(C)C(=O)Cc1cccs1 + [H] (hydrogen atom) | 405.7 |
| C-H | CP(C)C(=O)[CH]c1cccs1 + [H] (hydrogen atom) | 332.6 |
| C-H | CP(C)C(=O)Cc1[c]ccs1 + [H] (hydrogen atom) | 484.7 |
| C-H | CP(C)C(=O)Cc1c[c]cs1 + [H] (hydrogen atom) | 483.3 |
| C-H | CP(C)C(=O)Cc1cc[c]s1 + [H] (hydrogen atom) | 492.4 |